**Conformers, calculated (gas phase, atoms numbered as in the SMILES, hydrogens last, ±0.4 kJ/mol)**

**N[C@@H]1CO[C@@]2(C(=O)Nc3ccc(Cl)nn3)NCN[C@H]2C1**

conformer	shape	ΔE (kJ/mol)
1	H21-N1-C2-C3 -72°; O4-C5-C6-O7 -63°; C5-C6-N8-C9 179°; C6-N8-C9-C10 1°; N1 on C2 equatorial; C6 on C5 axial; N16 on C5 equatorial; N18 on C19 axial; hydrogen bond N8-H···N16 2.09 Å	0.0
2	H21-N1-C2-C3 -70°; O4-C5-C6-O7 161°; C5-C6-N8-C9 -179°; C6-N8-C9-C10 7°	3.9
3	H21-N1-C2-C3 -72°; O4-C5-C6-O7 -157°; C5-C6-N8-C9 178°; C6-N8-C9-C10 -1°; N1 on C2 equatorial; C6 on C5 axial; N16 on C5 equatorial; N18 on C19 axial	4.0
4	H21-N1-C2-C3 -68°; O4-C5-C6-O7 157°; C5-C6-N8-C9 -177°; C6-N8-C9-C10 4°	8.8
5	H21-N1-C2-C3 -178°; O4-C5-C6-O7 159°; C5-C6-N8-C9 -179°; C6-N8-C9-C10 4°	9.1

**N[C@@H]1CO[C@]2(C(=O)Nc3ccc(Cl)nn3)NCN[C@@H]2C1**

conformer	shape	ΔE (kJ/mol)
1	H21-N1-C2-C3 -58°; O4-C5-C6-O7 62°; C5-C6-N8-C9 -180°; C6-N8-C9-C10 -3°; N1 on C2 axial; C6 on C5 axial; N16 on C5 equatorial; N18 on C19 axial; hydrogen bond N8-H···N16 2.09 Å; hydrogen bond N18-H···N1 2.20 Å	0.0
2	H21-N1-C2-C3 164°; O4-C5-C6-O7 71°; C5-C6-N8-C9 178°; C6-N8-C9-C10 -4°; N1 on C2 axial; C6 on C5 axial; N16 on C5 equatorial; N18 on C19 axial; hydrogen bond N8-H···N16 2.10 Å	12.9
3	H21-N1-C2-C3 73°; O4-C5-C6-O7 79°; C5-C6-N8-C9 176°; C6-N8-C9-C10 -3°; hydrogen bond N8-H···N16 2.10 Å	19.3
4	H21-N1-C2-C3 58°; O4-C5-C6-O7 -134°; C5-C6-N8-C9 179°; C6-N8-C9-C10 -9°; N1 on C2 equatorial; C6 on C5 equatorial; N16 on C5 axial; N18 on C19 equatorial	19.9
5	H21-N1-C2-C3 -64°; O4-C5-C6-O7 76°; C5-C6-N8-C9 177°; C6-N8-C9-C10 -1°; hydrogen bond N8-H···N16 2.09 Å	21.1

**N[C@@H]1CO[C@@H]2CCCC[C@@H]2C1**

conformer	shape	ΔE (kJ/mol)
1	H12-N1-C2-C3 -172°	0.0
2	H12-N1-C2-C3 59°	1.1
3	H12-N1-C2-C3 68°	8.7
4	H12-N1-C2-C3 50°	8.8
5	H12-N1-C2-C3 171°	9.9

**N[C@@H]1CO[C@@H]2CCCC[C@H]2C1**

conformer	shape	ΔE (kJ/mol)
1	H12-N1-C2-C3 46°; N1 on C2 axial; C6 on C5 equatorial; C9 on C10 equatorial; O4 on C5 equatorial; C11 on C10 equatorial	0.0
2	H12-N1-C2-C3 169°; N1 on C2 axial; C6 on C5 equatorial; C9 on C10 equatorial; O4 on C5 equatorial; C11 on C10 equatorial	0.2
3	H12-N1-C2-C3 -55°; N1 on C2 axial; C6 on C5 equatorial; C9 on C10 equatorial; O4 on C5 equatorial; C11 on C10 equatorial	6.4
4	H12-N1-C2-C3 -59°	26.2
5	H12-N1-C2-C3 48°	26.2